Computed geometry and vibrations of COCCc1cccc(C(F)(F)F)c1, C10H11F3O (gas phase, Å, at the energy minimum):

Frequencies (harmonic, cm-1): 7, 19, 64, 97, 120, 144, 163, 231, 248, 303, 319, 336, 350, 419, 447, 492, 518, 570, 588, 664, 671, 717, 751, 816, 843, 875, 916, 942, 996, 1003, 1020, 1032, 1088, 1096, 1121, 1172, 1174, 1185, 1191, 1204, 1209, 1228, 1253, 1284, 1336, 1349, 1356, 1380, 1418, 1480, 1482, 1486, 1500, 1512, 1526, 1532, 1644, 1663, 2976, 2997, 3014, 3053, 3054, 3102, 3143, 3186, 3191, 3206, 3219
Zero-point energy: 122.5 kcal/mol
Entropy at 298.15 K (vibrations below 60 cm^-1 counted as 60): 480.9 J/(mol K)
Rotational constants (GHz): 1.403, 0.321, 0.300

25
COCCc1cccc(C(F)(F)F)c1 C10H11F3O
F -0.48 -4.04 0.07
H 3.21 1.39 1.33
F -2.52 -3.41 0.31
C -0.29 0.64 -1.36
H 0.10 -0.04 -3.36
O 1.43 2.20 0.66
F -1.81 -4.06 -1.62
C -1.08 -1.96 -0.84
H 0.52 2.21 2.51
C 0.61 1.58 1.63
C -0.73 0.31 -0.08
H -0.61 -2.37 -2.89
C -1.48 -3.37 -0.53
H -1.14 2.29 0.64
H -1.49 -1.28 1.15
C -1.13 -1.00 0.17
H 1.06 0.63 1.94
H 0.03 1.66 -1.56
C -0.24 -0.31 -2.37
C -0.64 -1.62 -2.11
C 2.75 2.36 1.12
H 3.31 2.86 0.34
H -1.43 1.01 1.81
H 2.78 2.97 2.03
C -0.76 1.34 1.02